Conformers, calculated (gas phase, atoms numbered as in the SMILES, hydrogens last, machine-learned potential, ±0.1 kcal/mol)

**O=[N+]([O-])/C=C/CC(F)F**

conformer: shape | ΔE (kcal/mol)
1: O1-N2-C4-C5 1°; C4-C5-C6-C7 122°; C5-C6-C7-F8 61° | 0.00
2: O1-N2-C4-C5 180°; C4-C5-C6-C7 11°; C5-C6-C7-F8 177° | 0.62

**O=[N+]([O-])/C=C\CC(F)F**

1: O1-N2-C4-C5 179°; C4-C5-C6-C7 180°; C5-C6-C7-F8 59° | 0.00
2: O1-N2-C4-C5 -25°; C4-C5-C6-C7 91°; C5-C6-C7-F8 175° | 0.05
3: O1-N2-C4-C5 169°; C4-C5-C6-C7 -164°; C5-C6-C7-F8 -178° | 0.84
4: O1-N2-C4-C5 -20°; C4-C5-C6-C7 -138°; C5-C6-C7-F8 -175° | 0.93

**CC(=O)O[C@@H](CF)C[SiH3]**

1: C1-C2-O4-C5 180°; C2-O4-C5-C6 79°; O4-C5-C6-F7 65°; O4-C5-C8-Si9 51° | 0.00
2: C1-C2-O4-C5 178°; C2-O4-C5-C6 156°; O4-C5-C6-F7 72°; O4-C5-C8-Si9 178° | 0.26
3: C1-C2-O4-C5 179°; C2-O4-C5-C6 79°; O4-C5-C6-F7 70°; O4-C5-C8-Si9 177° | 0.29
4: C1-C2-O4-C5 180°; C2-O4-C5-C6 161°; O4-C5-C6-F7 -66°; O4-C5-C8-Si9 -38° | 0.44
5: C1-C2-O4-C5 178°; C2-O4-C5-C6 156°; O4-C5-C6-F7 -174°; O4-C5-C8-Si9 179° | 0.76

**CO/C(CS)=N\COC(F)(F)F**

1: C1-O2-C3-C4 -6°; O2-C3-C4-S5 -78°; C3-C4-S5-H18 -57°; C3-N6-C7-O8 176°; N6-C7-O8-C9 -91° | 0.00
2: C1-O2-C3-C4 -8°; O2-C3-C4-S5 -77°; C3-C4-S5-H18 -57°; C3-N6-C7-O8 -178°; N6-C7-O8-C9 -92° | 0.00
3: C1-O2-C3-C4 9°; O2-C3-C4-S5 77°; C3-C4-S5-H18 59°; C3-N6-C7-O8 -179°; N6-C7-O8-C9 -92° | 0.06
4: C1-O2-C3-C4 8°; O2-C3-C4-S5 77°; C3-C4-S5-H18 58°; C3-N6-C7-O8 -180°; N6-C7-O8-C9 -179° | 0.27

**CC(=O)OCC(=O)c1cccc(CO)c1**

1: C1-C2-O4-C5 -173°; C2-O4-C5-C6 75°; O4-C5-C6-O7 -1°; C5-C6-C8-C9 179°; C11-C12-C13-O14 -142° | 0.00
2: C1-C2-O4-C5 -171°; C2-O4-C5-C6 75°; O4-C5-C6-O7 0°; C5-C6-C8-C9 -2°; C11-C12-C13-O14 -47° | 0.04
3: C1-C2-O4-C5 -171°; C2-O4-C5-C6 75°; O4-C5-C6-O7 0°; C5-C6-C8-C9 179°; C11-C12-C13-O14 -47° | 0.28
4: C1-C2-O4-C5 174°; C2-O4-C5-C6 -75°; O4-C5-C6-O7 0°; C5-C6-C8-C9 -177°; C11-C12-C13-O14 -177° | 0.47
5: C1-C2-O4-C5 -171°; C2-O4-C5-C6 74°; O4-C5-C6-O7 0°; C5-C6-C8-C9 -1°; C11-C12-C13-O14 -8° | 0.55

**CC[C@@H]1C[C@@H]2CCCO[C@H]2[C@H](S(N)(=O)=O)C1**

1: C1-C2-C3-C4 -174°; C10-C11-S12-N13 71°; C11-S12-N13-H34 -49°; C2 on C3 equatorial; C6 on C5 equatorial; O9 on C10 equatorial; S12 on C11 equatorial; C4 on C5 equatorial; C11 on C10 equatorial; hydrogen bond N13-H···O9 2.10 Å | 0.00
2: C1-C2-C3-C4 -63°; C10-C11-S12-N13 71°; C11-S12-N13-H34 -49°; C2 on C3 equatorial; C6 on C5 equatorial; O9 on C10 equatorial; S12 on C11 equatorial; C4 on C5 equatorial; C11 on C10 equatorial; hydrogen bond N13-H···O9 2.10 Å | 0.05
3: C1-C2-C3-C4 -174°; C10-C11-S12-N13 78°; C11-S12-N13-H34 157°; C2 on C3 equatorial; C6 on C5 equatorial; O9 on C10 equatorial; S12 on C11 equatorial; C4 on C5 equatorial; C11 on C10 equatorial; hydrogen bond N13-H···O9 2.26 Å | 1.16
4: C1-C2-C3-C4 -62°; C10-C11-S12-N13 78°; C11-S12-N13-H34 -75°; C2 on C3 equatorial; C6 on C5 equatorial; O9 on C10 equatorial; S12 on C11 equatorial; C4 on C5 equatorial; C11 on C10 equatorial; hydrogen bond N13-H···O9 2.26 Å | 1.20
5: C1-C2-C3-C4 -63°; C10-C11-S12-N13 -169°; C11-S12-N13-H34 109°; C2 on C3 equatorial; C6 on C5 equatorial; O9 on C10 equatorial; S12 on C11 equatorial; C4 on C5 equatorial; C11 on C10 equatorial | 4.82